One bond to hydrogen stretched or pressed: computed positions (Å) and forces (kcal/mol/Å, ±0.2); atoms in the order of the SMILES, hydrogens last

molecule                    bond    relaxed length (Å)  length (Å)  force on H, away from its neighbour (kcal/mol/Å)  energy above the relaxed shape (kcal/mol)
CO/C(C[C@H]1CO1)=N\CC(=O)O  C6–H20  1.081               1.297       -94.4                                             12.5

**CO/C(C[C@H]1CO1)=N\CC(=O)O**

atom  x (Å)   y (Å)   z (Å)   Fx (kcal/mol/Å)  Fy (kcal/mol/Å)  Fz (kcal/mol/Å)
C1    -0.068  1.125   -2.413  -0.4             -0.4             0.3
O2    -0.643  0.235   -1.454  0.3              0.4              -0.3
C3    -0.405  0.409   -0.142  0.3              0.7              -0.4
C4    0.431   1.563   0.337   -0.5             -0.4             -0.3
C5    1.909   1.246   0.375   2.2              0.9              2.0
C6    2.420   -0.074  0.729   80.2             -2.4             28.3
O7    2.409   0.371   -0.638  0.8              -3.5             4.9
N8    -0.889  -0.411  0.699   0.0              -0.3             0.3
C9    -1.670  -1.523  0.188   -0.4             -0.3             0.2
C10   -2.162  -2.394  1.333   -0.7             -0.8             -0.2
O11   -2.817  -3.384  1.155   0.7              0.8              0.1
O12   -1.809  -1.970  2.551   -0.1             -0.3             0.0
H13   -0.502  2.119   -2.327  0.0              0.1              0.0
H14   1.012   1.161   -2.306  0.1              0.1              -0.1
H15   -0.326  0.705   -3.379  0.0              0.0              0.0
H16   0.100   1.804   1.346   0.1              0.1              0.1
H17   0.268   2.441   -0.285  0.0              0.2              0.1
H18   2.547   2.101   0.568   0.0              0.1              0.1
H19   1.719   -0.867  0.952   3.5              -1.9             1.6
H20   3.603   -0.175  1.251   -86.6            6.8              -36.9
H21   -1.092  -2.153  -0.489  0.1              -0.1             -0.1
H22   -2.544  -1.184  -0.371  0.1              0.0              0.1
H23   -1.292  -1.157  2.405   0.2              0.3              0.1